**Bond lengths and angles (computed, isolated molecules, atoms numbered as in the SMILES, hydrogens last)**

**Nc1ccc(/C=C/[C@H]2C[C@@H]2c2ccncc2)cc1**

| bond | length (Å) |
| --- | --- |
| N1-C2 | 1.396 |
| C2:C3 | 1.394 |
| C3:C4 | 1.388 |
| C4:C5 | 1.397 |
| C5-C6 | 1.464 |
| C6=C7 | 1.339 |
| C7-C8 | 1.470 |
| C8-C9 | 1.501 |
| C9-C10 | 1.504 |
| C10-C11 | 1.477 |
| C11:C12 | 1.393 |
| C12:C13 | 1.389 |
| C13:N14 | 1.335 |
| N14:C15 | 1.336 |
| C15:C16 | 1.388 |
| C5:C17 | 1.400 |
| C17:C18 | 1.384 |
| C18:C2 | 1.399 |
| C10-C8 | 1.523 |
| C16:C11 | 1.395 |

| angle | value (degrees) |
| --- | --- |
| N1-C2-C3 | 120.9 |
| N1-C2-C18 | 120.6 |
| C3-C2-C18 | 118.5 |
| C2-C3-C4 | 120.3 |
| C3-C4-C5 | 121.8 |
| C4-C5-C6 | 119.3 |
| C4-C5-C17 | 117.3 |
| C6-C5-C17 | 123.4 |
| C5-C6-C7 | 126.9 |
| C6-C7-C8 | 123.7 |
| C7-C8-C9 | 120.1 |
| C7-C8-C10 | 118.9 |
| C9-C8-C10 | 59.6 |
| C8-C9-C10 | 60.9 |

**Nc1ccc(/C=C\[C@H]2C[C@@H]2c2ccncc2)cc1**

| bond | length (Å) |
| --- | --- |
| N1-C2 | 1.395 |
| C2:C3 | 1.396 |
| C3:C4 | 1.387 |
| C4:C5 | 1.400 |
| C5-C6 | 1.468 |
| C6=C7 | 1.343 |
| C7-C8 | 1.474 |
| C8-C9 | 1.494 |
| C9-C10 | 1.505 |
| C10-C11 | 1.476 |
| C11:C12 | 1.396 |
| C12:C13 | 1.387 |
| C13:N14 | 1.336 |
| N14:C15 | 1.335 |
| C15:C16 | 1.389 |
| C5:C17 | 1.399 |
| C17:C18 | 1.385 |
| C18:C2 | 1.397 |
| C10-C8 | 1.527 |
| C16:C11 | 1.394 |

| angle | value (degrees) |
| --- | --- |
| N1-C2-C3 | 120.7 |
| N1-C2-C18 | 120.7 |
| C3-C2-C18 | 118.5 |
| C2-C3-C4 | 120.7 |
| C3-C4-C5 | 121.3 |
| C4-C5-C6 | 123.0 |
| C4-C5-C17 | 117.4 |
| C6-C5-C17 | 119.5 |
| C5-C6-C7 | 127.1 |
| C6-C7-C8 | 125.4 |
| C7-C8-C9 | 120.6 |
| C7-C8-C10 | 119.8 |
| C9-C8-C10 | 59.7 |
| C8-C9-C10 | 61.2 |

**O=C(O)[C@H]1C[C@H]1/C=C/C(F)(F)F**

| bond | length (Å) |
| --- | --- |
| O1=C2 | 1.206 |
| C2-O3 | 1.347 |
| C2-C4 | 1.478 |
| C4-C5 | 1.500 |
| C5-C6 | 1.497 |
| C6-C7 | 1.470 |
| C7=C8 | 1.331 |
| C8-C9 | 1.488 |
| C9-F10 | 1.334 |
| C9-F11 | 1.342 |
| C9-F12 | 1.342 |
| C6-C4 | 1.531 |

| angle | value (degrees) |
| --- | --- |
| O1-C2-O3 | 122.7 |
| O1-C2-C4 | 125.8 |
| O3-C2-C4 | 111.5 |
| C2-C4-C5 | 117.7 |
| C2-C4-C6 | 118.8 |
| C5-C4-C6 | 59.2 |
| C4-C5-C6 | 61.4 |
| C5-C6-C7 | 120.4 |
| C5-C6-C4 | 59.4 |
| C7-C6-C4 | 121.2 |
| C6-C7-C8 | 122.3 |
| C7-C8-C9 | 122.8 |
| C8-C9-F10 | 113.1 |
| C8-C9-F11 | 111.2 |

**O=C(O)[C@H]1C[C@@H]1/C=C\C(F)(F)F**

| bond | length (Å) |
| --- | --- |
| O1=C2 | 1.205 |
| C2-O3 | 1.347 |
| C2-C4 | 1.478 |
| C4-C5 | 1.502 |
| C5-C6 | 1.496 |
| C6-C7 | 1.468 |
| C7=C8 | 1.333 |
| C8-C9 | 1.495 |
| C9-F10 | 1.337 |
| C9-F11 | 1.341 |
| C9-F12 | 1.341 |
| C6-C4 | 1.524 |

| angle | value (degrees) |
| --- | --- |
| O1-C2-O3 | 123.0 |
| O1-C2-C4 | 125.1 |
| O3-C2-C4 | 111.9 |
| C2-C4-C5 | 116.9 |
| C2-C4-C6 | 115.7 |
| C5-C4-C6 | 59.3 |
| C4-C5-C6 | 61.1 |
| C5-C6-C7 | 118.6 |
| C5-C6-C4 | 59.6 |
| C7-C6-C4 | 116.8 |
| C6-C7-C8 | 126.6 |
| C7-C8-C9 | 123.6 |
| C8-C9-F10 | 110.6 |
| C8-C9-F11 | 112.7 |